Geometry, computed (isolated molecules, Å, at the energy minimum)

C[C@@H]1CCNC[C@@H]1/C(=N/O)C(F)F, C8H14F2N2O:

Rotational constants (GHz): 1.236, 0.555, 0.488

27
C[C@@H]1CCNC[C@@H]1/C(=N/O)C(F)F
C 0.01 -1.40 1.25
C 0.88 -0.35 0.56
C 1.43 0.68 1.56
C 0.35 1.63 2.05
N -0.26 2.30 0.91
C -0.93 1.35 0.03
C 0.13 0.41 -0.56
C -0.43 -0.52 -1.58
N -1.69 -0.62 -1.72
O -2.05 -1.55 -2.70
C 0.52 -1.35 -2.43
F 0.76 -2.54 -1.83
F 1.71 -0.71 -2.54
H 0.58 -1.88 2.05
H -0.30 -2.17 0.55
H -0.89 -0.97 1.69
H 1.73 -0.86 0.11
H 2.20 1.28 1.07
H 1.89 0.17 2.40
H -0.39 1.08 2.65
H 0.79 2.39 2.70
H -0.93 2.98 1.23
H -1.41 1.89 -0.78
H -1.70 0.76 0.54
H 0.87 1.05 -1.05
H -3.01 -1.48 -2.71
H 0.14 -1.53 -3.43

O=C(CC(F)F)NC1CCCCC1, C9H15F2NO:

Rotational constants (GHz): 2.046, 0.314, 0.302

28
O=C(CC(F)F)NC1CCCCC1
O -1.65 -1.53 -1.18
C -0.78 -1.89 -0.41
C -0.80 -3.29 0.17
C -2.11 -3.52 0.87
F -2.19 -4.81 1.29
F -2.18 -2.74 1.99
N 0.25 -1.11 -0.03
C 0.36 0.28 -0.45
C -0.55 1.19 0.38
C -0.42 2.64 -0.07
C 1.03 3.10 0.01
C 1.94 2.19 -0.81
C 1.81 0.73 -0.38
H 0.01 -3.48 0.88
H -0.72 -4.00 -0.65
H -2.97 -3.30 0.25
H 0.87 -1.44 0.69
H 0.02 0.31 -1.49
H -0.26 1.10 1.43
H -1.58 0.84 0.29
H -1.05 3.28 0.54
H -0.77 2.73 -1.10
H 1.12 4.13 -0.35
H 1.36 3.09 1.05
H 1.68 2.27 -1.87
H 2.98 2.51 -0.72
H 2.16 0.63 0.66
H 2.43 0.09 -0.99